Isomers, computed (gas phase, 298.15 K)

C4H3F3O3S (±2 kJ/mol)

isomer: ΔH relative to the lowest isomer listed (kJ/mol)
O=C(S)CC(=O)OC(F)(F)F: 0.0
CSC(=O)C(=O)OC(F)(F)F: 25.2

C14H20BNO3 (±1.2 kJ/mol)

N/C=C\OB(OCc1ccccc1)C1(CCO)CC1: 0.0
N/C=C/OB(OCc1ccccc1)C1(CCO)CC1: 22.8

C7H10N2O3S2 (±3 kJ/mol)

O=CNC(=O)NC(=O)[C@@H]1CCSCS1: 0.0
Cc1c(CS(C)(=O)=O)nsc1/C=N\O: 269.7
CSc1nnccc1OCS(C)(=O)=O: 296.5

C9H16O (±0.8 kJ/mol)

CC/C(=C/COC)C1CC1: 0.0
CC/C(=C\COC)C1CC1: 0.4

C7H13NO3S (±2 kJ/mol)

CC(=O)NC[C@@H](CC=O)[S@](C)=O: 0.0
CS(=O)(=O)C[C@@H](N=O)C1CCC1: 281.3

C15H22ClNO3 (±1.3 kJ/mol)

C#C[C@@H]1[C@@H]2CC[C@](CCO)(OCC(N)=O)C[C@@H]2C[C@H]1Cl: 0.0
C#C[C@@H]1[C@@H]2CC[C@@](CCO)(OCC(N)=O)C[C@@H]2C[C@H]1Cl: 0.7
C#C[C@@H]1[C@@H]2CC[C@@](CCO)(OCC(N)=O)C[C@H]2C[C@@H]1Cl: 6.0
C#C[C@@H]1[C@@H]2CC[C@](CCO)(OCC(N)=O)C[C@@H]2C[C@@H]1Cl: 8.1

C8H9NS (±0.8 kJ/mol)

SC/N=C/c1ccccc1: 0.0
SC/N=C\c1ccccc1: 20.9

C12H18N4O3Si (±1.3 kJ/mol)

C[Si](C)(C)[C@@H](O)[C@H](C=O)c1cc2n[nH]nc2nc1CO: 0.0
C[Si](C)(C)[C@@H](O)[C@@H](C=O)c1cc2n[nH]nc2nc1CO: 4.3